Calculated bonds broken and formed (gas phase, 298.15 K, bond dissociation enthalpies in kJ/mol, from a machine-learned potential, ±2 kJ/mol)

CC(C)C(N)C(=O)OCC=O + hydrogen bromide, Br → CC(C)C(N)Br + O=CCOC=O; broken C-C in CC(C)C(N)C(=O)OCC=O 370.8, Br-H in hydrogen bromide, Br 364.7; formed C-Br in CC(C)C(N)Br 291.7, C-H in O=CCOC=O 420.4; ΔH 735.5 - 712.1 = 23.4 kJ/mol